Vibrations (computed, isolated molecules, harmonic)

N#C[C@H]1[C@H](CCO)CCCN[C@@H]2[C@@H]1[C@H]1CNCN[C@@H]1N2C(F)F, C15H25F2N5O

Frequencies (harmonic, cm-1): 26, 32, 66, 77, 92, 106, 124, 138, 155, 167, 178, 196, 219, 226, 236, 265, 270, 286, 296, 347, 360, 370, 378, 395, 402, 419, 454, 483, 498, 504, 512, 538, 552, 558, 594, 609, 640, 675, 705, 780, 798, 808, 813, 833, 859, 880, 903, 925, 933, 955, 967, 984, 988, 1005, 1025, 1040, 1044, 1049, 1060, 1082, 1095, 1106, 1113, 1122, 1132, 1141, 1151, 1157, 1175, 1180, 1193, 1198, 1210, 1230, 1241, 1261, 1262, 1267, 1276, 1286, 1299, 1307, 1318, 1334, 1342, 1350, 1356, 1362, 1369, 1381, 1384, 1386, 1393, 1398, 1404, 1407, 1414, 1418, 1421, 1427, 1433, 1449, 1476, 1478, 1490, 1491, 1497, 1508, 1511, 1512, 1518, 1523, 2278, 2872, 2956, 2967, 2986, 3018, 3020, 3030, 3037, 3042, 3049, 3053, 3056, 3069, 3072, 3086, 3090, 3094, 3103, 3113, 3124, 3128, 3517, 3524, 3584, 3806
Zero-point energy: 1093 kJ/mol
Entropy at 298.15 K (vibrations below 60 cm^-1 counted as 60): 618.3 J/(mol K)
Rotational constants (GHz): 0.352, 0.206, 0.148

N#C[C@H]1[C@H](CCO)CCCN[C@@H]2[C@@H]1[C@@H]1CNCN[C@@H]1N2C(F)F, C15H25F2N5O

Frequencies (harmonic, cm-1): 33, 44, 71, 74, 91, 99, 114, 128, 138, 155, 158, 194, 210, 230, 250, 266, 284, 305, 319, 331, 352, 356, 386, 408, 413, 451, 471, 473, 494, 522, 537, 543, 551, 581, 599, 626, 662, 676, 710, 752, 774, 806, 823, 833, 863, 886, 901, 903, 924, 933, 954, 956, 994, 997, 1014, 1018, 1027, 1055, 1081, 1086, 1099, 1109, 1116, 1128, 1134, 1140, 1150, 1156, 1167, 1178, 1194, 1196, 1201, 1216, 1243, 1257, 1260, 1277, 1285, 1287, 1297, 1313, 1323, 1333, 1341, 1357, 1363, 1366, 1378, 1380, 1382, 1392, 1398, 1399, 1404, 1409, 1411, 1418, 1420, 1430, 1432, 1444, 1477, 1485, 1487, 1492, 1494, 1504, 1504, 1509, 1512, 1514, 2280, 2946, 2953, 3012, 3012, 3026, 3029, 3033, 3036, 3038, 3043, 3056, 3062, 3065, 3067, 3071, 3081, 3092, 3100, 3107, 3119, 3138, 3499, 3525, 3562, 3807
Zero-point energy: 1093 kJ/mol
Entropy at 298.15 K (vibrations below 60 cm^-1 counted as 60): 619.1 J/(mol K)
Rotational constants (GHz): 0.347, 0.234, 0.168

N#C[C@H]1[C@H](CO)CC[C@H]2OCC[C@]21C#Cc1nnc[nH]1, C14H16N4O2

Frequencies (harmonic, cm-1): 39, 59, 70, 98, 114, 134, 136, 145, 153, 170, 194, 229, 240, 277, 323, 348, 357, 372, 401, 469, 488, 508, 521, 540, 560, 569, 594, 611, 644, 674, 695, 723, 728, 766, 813, 844, 854, 896, 913, 940, 964, 970, 979, 1008, 1018, 1020, 1043, 1060, 1078, 1100, 1103, 1112, 1116, 1131, 1139, 1176, 1184, 1202, 1228, 1248, 1259, 1262, 1289, 1300, 1308, 1330, 1334, 1365, 1375, 1381, 1391, 1392, 1399, 1410, 1417, 1420, 1467, 1487, 1499, 1502, 1507, 1526, 1530, 1570, 2286, 2302, 2964, 3004, 3036, 3044, 3049, 3055, 3068, 3077, 3077, 3092, 3102, 3123, 3138, 3282, 3668, 3674
Zero-point energy: 771 kJ/mol
Entropy at 298.15 K (vibrations below 60 cm^-1 counted as 60): 554.3 J/(mol K)
Rotational constants (GHz): 0.677, 0.220, 0.198